Bond dissociation enthalpy by substituent (calculated, gas phase, 298.15 K, from a machine-learned potential, ±0.4 kcal/mol):

substituent: molecule, product, bond dissociation enthalpy (kcal/mol)
- dimethylamino: CCC[SiH2]N(C)C, [CH2]CC + CN(C)[SiH2], 84.6
- nitro: CCC[SiH2][N+](=O)[O-], [CH2]CC + O=[N+]([O-])[SiH2], 90.7
- trifluoromethoxy: CCC[SiH2]OC(F)(F)F, [CH2]CC + FC(F)(F)O[SiH2], 91.1
- H: CCC[SiH3], [CH2]CC + [SiH3], 85.5
- 4-(trifluoromethyl)phenyl: CCC[SiH2]c1ccc(C(F)(F)F)cc1, [CH2]CC + FC(F)(F)c1ccc([SiH2])cc1, 85.7